# Conformers, computed (isolated molecules, atoms numbered as in the SMILES, hydrogens last, from a machine-learned potential, ±0.1 kcal/mol)

## COCS[C@H]1OO[C@]2([N+](=O)[O-])CCN[C@H]12

conformer	shape	ΔE (kcal/mol)
1	C1-O2-C3-S4 71°; O2-C3-S4-C5 65°; C3-S4-C5-O6 81°; O7-C8-N9-O10 -7°	0.00
2	C1-O2-C3-S4 -72°; O2-C3-S4-C5 -83°; C3-S4-C5-O6 -65°; O7-C8-N9-O10 -176°	2.28
3	C1-O2-C3-S4 -70°; O2-C3-S4-C5 -67°; C3-S4-C5-O6 -55°; O7-C8-N9-O10 -176°	2.56
4	C1-O2-C3-S4 72°; O2-C3-S4-C5 62°; C3-S4-C5-O6 150°; O7-C8-N9-O10 -88°	3.84
5	C1-O2-C3-S4 73°; O2-C3-S4-C5 66°; C3-S4-C5-O6 60°; O7-C8-N9-O10 -4°	4.26

## COCS[C@H]1OO[C@]2([N+](=O)[O-])CCN[C@@H]12

conformer	shape	ΔE (kcal/mol)
1	C1-O2-C3-S4 72°; O2-C3-S4-C5 65°; C3-S4-C5-O6 65°; O7-C8-N9-O10 175°; hydrogen bond N14-H···O10 2.24 Å	0.00
2	C1-O2-C3-S4 -65°; O2-C3-S4-C5 -55°; C3-S4-C5-O6 79°; O7-C8-N9-O10 -6°; hydrogen bond N14-H···O11 2.27 Å	0.37
3	C1-O2-C3-S4 69°; O2-C3-S4-C5 90°; C3-S4-C5-O6 -178°; O7-C8-N9-O10 -4°; hydrogen bond N14-H···O2 2.07 Å	0.82
4	C1-O2-C3-S4 -71°; O2-C3-S4-C5 94°; C3-S4-C5-O6 19°; O7-C8-N9-O10 1°; hydrogen bond N14-H···O11 2.30 Å	1.83
5	C1-O2-C3-S4 -176°; O2-C3-S4-C5 65°; C3-S4-C5-O6 58°; O7-C8-N9-O10 -7°; hydrogen bond N14-H···O11 2.25 Å	2.04